Calculated reaction enthalpies from bond strengths (gas phase, 298.15 K, bond dissociation enthalpies in kcal/mol, machine-learned potential, ±0.5 kcal/mol):

CCc1nc(C=O)co1 + hydrogen chloride (Cl) -> CCc1nc(Cl)co1 + formaldehyde (C=O); broken C-C in CCc1nc(C=O)co1 104.4, Cl-H in hydrogen chloride (Cl) 103.0; formed C-Cl in CCc1nc(Cl)co1 100.0, C-H in formaldehyde (C=O) 88.1; ΔH 207.4 - 188.1 = 19.3 kcal/mol

CCc1nc(CN)co1 + hydrogen chloride (Cl) -> CCc1nc(CCl)co1 + ammonia (N); broken C-N in CCc1nc(CN)co1 74.5, Cl-H in hydrogen chloride (Cl) 103.0; formed C-Cl in CCc1nc(CCl)co1 71.4, N-H in ammonia (N) 107.2; ΔH 177.5 - 178.6 = -1.1 kcal/mol

CCc1nc(CO)co1 + chlorine (ClCl) -> OCc1coc(CCCl)n1 + hydrogen chloride (Cl); broken C-H in CCc1nc(CO)co1 102.5, Cl-Cl in chlorine (ClCl) 57.8; formed C-Cl in OCc1coc(CCCl)n1 84.7, H-Cl in hydrogen chloride (Cl) 103.0; ΔH 160.3 - 187.7 = -27.4 kcal/mol